Calculated geometry and vibrations of C[P@](CCc1ccccc1)C(C)(C)[C@H]1CCO[C@@H]1OC(F)(F)F, C17H24F3O2P (gas phase, Å, at the energy minimum):

Frequencies (harmonic, cm-1): 13, 20, 25, 38, 45, 68, 71, 96, 102, 128, 150, 176, 185, 197, 208, 219, 234, 253, 267, 286, 294, 307, 334, 346, 360, 368, 398, 410, 412, 441, 484, 505, 539, 560, 591, 627, 628, 650, 669, 687, 711, 711, 716, 739, 753, 770, 842, 843, 860, 880, 893, 897, 910, 935, 942, 957, 960, 970, 988, 994, 1005, 1013, 1015, 1017, 1020, 1031, 1050, 1069, 1093, 1119, 1139, 1149, 1172, 1174, 1194, 1199, 1203, 1215, 1224, 1235, 1237, 1257, 1263, 1284, 1296, 1313, 1322, 1323, 1336, 1348, 1360, 1371, 1375, 1403, 1406, 1422, 1431, 1453, 1471, 1480, 1487, 1489, 1492, 1493, 1506, 1511, 1517, 1530, 1533, 1631, 1653, 3024, 3027, 3032, 3036, 3036, 3044, 3077, 3080, 3082, 3090, 3094, 3104, 3115, 3117, 3121, 3130, 3133, 3142, 3149, 3164, 3177, 3186, 3195, 3207
Zero-point energy: 243.8 kcal/mol
Entropy at 298.15 K (vibrations below 60 cm^-1 counted as 60): 671.5 J/(mol K)
Rotational constants (GHz): 0.349, 0.151, 0.117

47
C[P@](CCc1ccccc1)C(C)(C)[C@H]1CCO[C@@H]1OC(F)(F)F
C 0.540 -3.901 3.282
H 1.895 1.855 -3.482
F -0.100 3.764 1.664
H 1.635 -1.397 -0.215
C -1.198 -2.660 2.137
C 0.585 -2.933 4.282
C 0.254 -0.720 -2.687
H 1.218 -1.100 -2.347
H 0.161 2.095 -3.710
C 0.986 2.222 -3.011
H -0.549 -2.655 -0.587
H 2.083 3.934 -2.231
H -0.373 -4.516 1.442
H 0.804 4.388 -3.380
H 1.275 -3.036 5.107
C 1.138 -0.764 0.522
H -0.675 2.519 -0.226
H -2.889 -1.780 1.184
H -0.429 -1.562 -2.785
H -0.238 -1.080 4.987
H -2.395 -0.016 -2.203
C 1.087 3.683 -2.604
C 0.255 2.673 -0.763
H 1.193 -4.761 3.332
O 1.313 2.814 0.220
C 0.698 1.514 -1.672
C 1.142 3.743 1.174
H 0.398 -0.299 -3.684
C -0.304 0.341 -1.739
O 0.132 3.807 -1.546
C -0.266 -1.836 4.214
C -1.319 -1.941 -0.285
F 1.418 4.976 0.750
H -2.547 -3.428 0.672
H 1.637 1.131 -1.273
C -1.153 -1.704 3.150
H -2.075 1.623 -1.653
F 1.974 3.466 2.170
H -1.805 -0.842 3.094
C -2.085 -2.474 0.937
H 1.738 0.126 0.706
C -0.345 -3.763 2.220
H -2.018 -1.843 -1.118
H 1.067 -1.316 1.459
H -1.622 1.126 -3.285
C -1.675 0.801 -2.245
P -0.563 -0.277 0.023